**Computed reaction thermochemistry (gas phase, 298.15 K, ±0.02 to 0.05 eV)**

| reaction | ΔH (eV) |
| --- | --- |
| C#CCC=CC=CCO + [H][H] (hydrogen) ⇌ C#CCC=CCCCO | -1.065 |
| C#CCC=CC=CCO + Br (hydrogen bromide) ⇌ C#CCC=CCC(Br)CO | -0.632 |
| C#CCC=CC=CCO + O (water) ⇌ C#CCC=CCC(O)CO | -0.357 |
| C#CCC=CC=CCO + C=CC=C (1,3-butadiene) ⇌ C#CCC1CC=CCC1C=CCO | -1.593 |
| CS(=O)CC(=O)OC(=O)COc1ccccc1 + O[N+](=O)[O-] (nitric acid) ⇌ CS(=O)CC(=O)OC(=O)COc1ccccc1[N+](=O)[O-] + O (water) | -1.045 |
| CS(=O)CC(=O)OC(=O)COc1ccccc1 + C (methane) ⇌ CCS(C)=O + O=COC(=O)COc1ccccc1 | 0.281 |
| CS(=O)CC(=O)OC(=O)COc1ccccc1 + ClCl (chlorine) ⇌ O=C(COc1ccccc1)OC(=O)CS(=O)CCl + Cl (hydrogen chloride) | -1.001 |
| CS(=O)CC(=O)OC(=O)COc1ccccc1 + O (water) ⇌ CS(=O)CC(=O)O + O=C(O)COc1ccccc1 | -0.462 |
| CCc1nc(CO)c[nH]1 + ClCl (chlorine) ⇌ OCc1c[nH]c(CCCl)n1 + Cl (hydrogen chloride) | -1.284 |
| CCc1nc(CO)c[nH]1 ⇌ CCc1nc(C=O)c[nH]1 + [H][H] (hydrogen) | 0.630 |
| CCc1nc(CO)c[nH]1 + ClCl (chlorine) ⇌ CC(Cl)c1nc(CO)c[nH]1 + Cl (hydrogen chloride) | -1.317 |
| CCc1nc(CO)c[nH]1 + O[N+](=O)[O-] (nitric acid) ⇌ CCc1nc(CO)c([N+](=O)[O-])[nH]1 + O (water) | -1.293 |
| C[Si](C)(C)C1(S(N)(=O)=O)CCOC1 + ClCl (chlorine) ⇌ C[Si](C)(CCl)C1(S(N)(=O)=O)CCOC1 + Cl (hydrogen chloride) | -1.109 |
| C[Si](C)(C)C1(S(N)(=O)=O)CCOC1 + ClCl (chlorine) ⇌ C[Si](C)(C)C1(S(N)(=O)=O)CCOC1Cl + Cl (hydrogen chloride) | -1.337 |
| CC(=O)Oc1cc(C(C)(C)C)[nH]n1 + ClCl (chlorine) ⇌ CC(=O)Oc1n[nH]c(C(C)(C)C)c1Cl + Cl (hydrogen chloride) | -1.132 |
| CC(=O)Oc1cc(C(C)(C)C)[nH]n1 + C (methane) ⇌ CC (ethane) + CC(=O)Oc1cc(C(C)C)[nH]n1 | 0.216 |
| CC(=O)Oc1cc(C(C)(C)C)[nH]n1 + ClCl (chlorine) ⇌ CC(C)(C)c1cc(OC(=O)CCl)n[nH]1 + Cl (hydrogen chloride) | -0.995 |
| CC(=O)Oc1cc(C(C)(C)C)[nH]n1 + ClCl (chlorine) ⇌ CC(=O)Oc1cc(C(C)(C)CCl)[nH]n1 + Cl (hydrogen chloride) | -1.248 |
| C=Cc1nnc[nH]1 + O[N+](=O)[O-] (nitric acid) ⇌ C=Cc1nnc([N+](=O)[O-])[nH]1 + O (water) | -0.986 |
| C=Cc1nnc[nH]1 + O (water) ⇌ OCCc1nnc[nH]1 | -0.442 |
| C=Cc1nnc[nH]1 + Cl (hydrogen chloride) ⇌ CC(Cl)c1nnc[nH]1 | -0.608 |
| C=Cc1nnc[nH]1 + BrBr (bromine) ⇌ BrCC(Br)c1nnc[nH]1 | -1.078 |
| O=P(O)(O)Oc1cccc(CCl)c1 + ClCl (chlorine) ⇌ O=P(O)(O)Oc1cc(CCl)ccc1Cl + Cl (hydrogen chloride) | -1.189 |
| O=P(O)(O)Oc1cccc(CCl)c1 + O (water) ⇌ O=P(O)(O)Oc1cccc(CO)c1 + Cl (hydrogen chloride) | 0.246 |
| O=P(O)(O)Oc1cccc(CCl)c1 + C (methane) ⇌ CCl (chloromethane) + Cc1cccc(OP(=O)(O)O)c1 | 0.118 |
| O=P(O)(O)Oc1cccc(CCl)c1 + ClCl (chlorine) ⇌ O=P(O)(O)Oc1cc(Cl)cc(CCl)c1 + Cl (hydrogen chloride) | -1.236 |
| CC1CCC=CC1C1CC1 + Br (hydrogen bromide) ⇌ CC1CCC(Br)CC1C1CC1 | -0.810 |
| CC1CCC=CC1C1CC1 + [H][H] (hydrogen) ⇌ CC1CCCCC1C1CC1 | -1.231 |
| CC1CCC=CC1C1CC1 + [H][H] (hydrogen) ⇌ CCCC1C=CCCC1C | -1.521 |
| CC1CCC=CC1C1CC1 + Cl (hydrogen chloride) ⇌ CC1CCC(Cl)CC1C1CC1 | -0.730 |